Relaxed molecules, calculated positions (bohr). Atoms in the order of the SMILES, hydrogens last

C#C/C=C/C(=O)Cc1ccc(F)cc1

atom x y z
C1 4.576 5.267 6.236
C2 4.587 3.492 4.801
C3 4.636 1.376 3.152
C4 3.229 1.204 1.051
C5 3.404 -1.069 -0.585
O6 4.733 -2.862 -0.046
C7 1.778 -1.054 -2.942
C8 -0.982 -1.134 -2.225
C9 -1.932 -3.216 -0.913
C10 -4.453 -3.325 -0.199
C11 -6.012 -1.318 -0.815
F12 -8.456 -1.413 -0.135
C13 -5.142 0.778 -2.105
C14 -2.608 0.854 -2.802
H15 4.552 6.833 7.489
H16 5.877 -0.184 3.622
H17 1.952 2.706 0.509
H18 2.164 0.663 -4.018
H19 2.304 -2.684 -4.078
H20 -0.681 -4.765 -0.443
H21 -5.216 -4.924 0.814
H22 -6.424 2.302 -2.548
H23 -1.896 2.478 -3.819

Bonds of each atom but hydrogen, with their lengths:
C1: C2 2.283, H15 2.006
C2: C1 2.283, C3 2.683
C3: C2 2.683, C4 2.534, H16 2.048
C4: C3 2.534, C5 2.806, H17 2.045
C5: C4 2.806, O6 2.296, C7 2.863
O6: C5 2.296
C7: C5 2.863, C8 2.853, H18 2.063, H19 2.055
C8: C7 2.853, C9 2.638, C14 2.632
C9: C8 2.638, C10 2.622, H20 2.046
C10: C9 2.622, C11 2.615, H21 2.041
C11: C10 2.615, F12 2.539, C13 2.610
F12: C11 2.539
C13: C11 2.610, C14 2.629, H22 2.040
C14: C8 2.632, C13 2.629, H23 2.044

C3=C4 E: C2 and C5 on opposite sides

OOc1ccc(Br)o1

atom x y z
O1 -4.198 2.930 0.608
O2 -3.691 0.177 0.948
C3 -1.245 -0.190 0.518
C4 0.720 -0.651 2.093
C5 2.869 -1.046 0.502
C6 2.012 -0.752 -1.895
Br7 3.652 -0.920 -4.976
O8 -0.492 -0.242 -1.956
H9 -5.033 2.871 -1.012
H10 0.627 -0.709 4.121
H11 4.779 -1.471 1.047

Bonds of each atom but hydrogen, with their lengths:
O1: O2 2.820, H9 1.823
O2: O1 2.820, C3 2.510
C3: O2 2.510, C4 2.560, O8 2.587
C4: C3 2.560, C5 2.703, H10 2.031
C5: C4 2.703, C6 2.563, H11 2.031
C6: C5 2.563, Br7 3.494, O8 2.556
Br7: C6 3.494
O8: C3 2.587, C6 2.556

C[S@](=O)/C=C/C=C/C=C/N

atom x y z
C1 -3.240 7.943 -1.195
S2 -4.645 5.468 0.669
O3 -3.510 5.645 3.220
C4 -3.168 2.923 -0.917
C5 -1.614 1.388 0.367
C6 -0.402 -0.819 -0.680
C7 1.163 -2.295 0.689
C8 2.411 -4.524 -0.243
C9 3.956 -5.920 1.221
N10 5.337 -7.990 0.436
H11 -1.200 7.837 -0.965
H12 -3.782 7.705 -3.166
H13 -3.966 9.723 -0.471
H14 -3.721 2.627 -2.865
H15 -1.248 1.856 2.330
H16 -0.781 -1.288 -2.640
H17 1.517 -1.783 2.644
H18 2.088 -5.071 -2.192
H19 4.285 -5.369 3.166
H20 4.764 -8.800 -1.185
H21 5.762 -9.260 1.781

Bonds of each atom but hydrogen, with their lengths:
C1: S2 3.402, H11 2.056, H12 2.058, H13 2.054
S2: C1 3.402, O3 2.798, C4 3.343
O3: S2 2.798
C4: S2 3.343, C5 2.534, H14 2.046
C5: C4 2.534, C6 2.727, H15 2.051
C6: C5 2.727, C7 2.550, H16 2.051
C7: C6 2.550, C8 2.719, H17 2.052
C8: C7 2.719, C9 2.545, H18 2.050
C9: C8 2.545, N10 2.609, H19 2.048
N10: C9 2.609, H20 1.901, H21 1.898

C4=C5 E: S2 and C6 on opposite sides
C6=C7 E: C5 and C8 on opposite sides
C8=C9 E: C7 and N10 on opposite sides